**Computed bond dissociation enthalpy by substituent (gas phase, 298.15 K, ±0.6 kcal/mol)**

substituent: molecule, product, bond dissociation enthalpy (kcal/mol)
- carbamoyl: NC(=O)C(Br)Cc1ccc(C(F)(F)F)cc1, NC(=O)[C](Br)Cc1ccc(C(F)(F)F)cc1 + [H], 91.3
- mercapto: FC(F)(F)c1ccc(CC(S)Br)cc1, FC(F)(F)c1ccc(C[C](S)Br)cc1 + [H], 92.7
- formyl: O=CC(Br)Cc1ccc(C(F)(F)F)cc1, O=C[C](Br)Cc1ccc(C(F)(F)F)cc1 + [H], 86.9
- nitro: O=[N+]([O-])C(Br)Cc1ccc(C(F)(F)F)cc1, O=[N+]([O-])[C](Br)Cc1ccc(C(F)(F)F)cc1 + [H], 94.5
- bromo: FC(F)(F)c1ccc(CC(Br)Br)cc1, FC(F)(F)c1ccc(C[C](Br)Br)cc1 + [H], 95.8
- 2-hydroxyethyl: OCCC(Br)Cc1ccc(C(F)(F)F)cc1, OCC[C](Br)Cc1ccc(C(F)(F)F)cc1 + [H], 96.9
- H: FC(F)(F)c1ccc(CCBr)cc1, FC(F)(F)c1ccc(C[CH]Br)cc1 + [H], 99.2
- 2-thienyl: FC(F)(F)c1ccc(CC(Br)c2cccs2)cc1, FC(F)(F)c1ccc(C[C](Br)c2cccs2)cc1 + [H], 84.7